Effects of one substituent (calculated, gas phase, 298.15 K, machine-learned potential, ±0.6 kcal/mol)

Bond dissociation enthalpy:

substituent: molecule; product; bond dissociation enthalpy (kcal/mol)
- bromo: CC(=O)Nc1nc2ccc(Br)cc2[nH]1; CC(=O)NC1=Nc2ccc(Br)cc2[N]1 + [H]; 95.7
- mercapto: CC(=O)Nc1nc2ccc(S)cc2[nH]1; CC(=O)NC1=Nc2ccc(S)cc2[N]1 + [H]; 93.0
- chloro: CC(=O)Nc1nc2ccc(Cl)cc2[nH]1; CC(=O)NC1=Nc2ccc(Cl)cc2[N]1 + [H]; 95.4
- fluoro: CC(=O)Nc1nc2ccc(F)cc2[nH]1; CC(=O)NC1=Nc2ccc(F)cc2[N]1 + [H]; 94.7
- H: CC(=O)Nc1nc2ccccc2[nH]1; CC(=O)NC1=Nc2ccccc2[N]1 + [H]; 96.0
- carboxy: CC(=O)Nc1nc2ccc(C(=O)O)cc2[nH]1; CC(=O)NC1=Nc2ccc(C(=O)O)cc2[N]1 + [H]; 97.6
- acetoxy: CC(=O)Nc1nc2ccc(OC(C)=O)cc2[nH]1; CC(=O)NC1=Nc2ccc(OC(C)=O)cc2[N]1 + [H]; 94.9
- methylthio: CSc1ccc2nc(NC(C)=O)[nH]c2c1; CSc1ccc2c(c1)[N]C(NC(C)=O)=N2 + [H]; 90.8

- trifluoromethyl: NCNS(=O)(=O)CC(F)(F)F; NCNS(=O)(=O)[CH]C(F)(F)F + [H]; 103.2
- bromo: NCNS(=O)(=O)CBr; NCNS(=O)(=O)[CH]Br + [H]; 98.8
- methyl: CCS(=O)(=O)NCN; C[CH]S(=O)(=O)NCN + [H]; 100.1
- H: CS(=O)(=O)NCN; [CH2]S(=O)(=O)NCN + [H]; 105.7
- cyano: N#CCS(=O)(=O)NCN; N#C[CH]S(=O)(=O)NCN + [H]; 96.6
- isopropyl: CC(C)CS(=O)(=O)NCN; CC(C)[CH]S(=O)(=O)NCN + [H]; 100.0
- methoxy: COCS(=O)(=O)NCN; CO[CH]S(=O)(=O)NCN + [H]; 96.2
- vinyl: C=CCS(=O)(=O)NCN; C=C[CH]S(=O)(=O)NCN + [H]; 87.4

Loss of water:

substituent: molecule; product; reaction enthalpy (kcal/mol)
- aminomethyl: CP(C)CC(CN)CO; C=C(CN)CP(C)C + O; 8.5
- allyl: C=CCC(CO)CP(C)C; C=CCC(=C)CP(C)C + O; 5.4
- isopropyl: CC(C)C(CO)CP(C)C; C=C(CP(C)C)C(C)C + O; 5.8
- cyclobutyl: CP(C)CC(CO)C1CCC1; C=C(CP(C)C)C1CCC1 + O; 5.5
- methylsulfonyl: CP(C)CC(CO)S(C)(=O)=O; C=C(CP(C)C)S(C)(=O)=O + O; 10.2
- cyclopropyl: CP(C)CC(CO)C1CC1; C=C(CP(C)C)C1CC1 + O; 6.3
- H: CP(C)CCCO; C=CCP(C)C + O; 8.4